Calculated reaction thermochemistry (isolated molecules, 298.15 K, from a machine-learned potential, ±0.6 kcal/mol)

reaction	ΔH (kcal/mol)	Gibbs energy of reaction (kcal/mol)
O=C(F)CCCl + ClCl (chlorine) → O=C(F)C(Cl)CCl + Cl (hydrogen chloride)	-23.4	-22.6
O=C(F)CCCl → C=CC(=O)F + Cl (hydrogen chloride)	13.7	3.7
O=C(F)CCCl + ClCl (chlorine) → O=C(F)CC(Cl)Cl + Cl (hydrogen chloride)	-25.3	-24.5
O=C(F)CCCl + C (methane) → CCCCl + O=CF	8.9	7.4
O=C(O)c1ccc(C(=O)O)o1 + CO (methanol) → COC(=O)c1ccc(C(=O)O)o1 + O (water)	-5.3	-4.5
O=C(O)c1ccc(C(=O)O)o1 + ClCl (chlorine) → O=C(O)c1cc(Cl)c(C(=O)O)o1 + Cl (hydrogen chloride)	-23.8	-23.7
O=C(O)c1ccc(C(=O)O)o1 + CN (methylamine) → CNC(=O)c1ccc(C(=O)O)o1 + O (water)	-10.5	-10.5
O=C(O)c1ccc(C(=O)O)o1 + C (methane) → Cc1ccc(C(=O)O)o1 + O=CO (formic acid)	4.1	1.5
N#Cn1nnnc1[N+](=O)[O-] + O (water) → NC(=O)n1nnnc1[N+](=O)[O-]	-42.0	-30.8
N#Cn1nnnc1[N+](=O)[O-] + 3 [H][H] (hydrogen) → N#Cn1nnnc1N + 2 O (water)	-134.5	-131.3